**Proton affinities of O=S(=O)(OCC(F)(F)F)c1ccccc1, calculated (isolated molecules, 298.15 K, ±3 kJ/mol)**

ion formed: atom; proton affinity (kJ/mol)
O=S(=[OH+])(OCC(F)(F)F)c1ccccc1: O; 791.5
O=S(=O)([OH+]CC(F)(F)F)c1ccccc1: O; 741.3